Conformers, computed (isolated molecules, atoms numbered as in the SMILES, hydrogens last, ±0.1 kcal/mol)

C#Cc1cc(C(=O)OC)c([Si](C)(C)C)c2ncsc12:

conformer: shape | energy above the lowest (kcal/mol)
1: C4-C5-C6-O7 -139°; C5-C6-O8-C9 -177°; C5-C10-Si11-C12 28° | 0.00
2: C4-C5-C6-O7 -40°; C5-C6-O8-C9 -179°; C5-C10-Si11-C12 -31° | 0.62
3: C4-C5-C6-O7 -87°; C5-C6-O8-C9 4°; C5-C10-Si11-C12 1° | 6.75

C#Cc1cc(C(=O)OC)c2ncnnc2c1NC:

1: C4-C5-C6-O7 -23°; C5-C6-O8-C9 -179°; C15-C16-N17-C18 -179° | 0.00
2: C4-C5-C6-O7 -25°; C5-C6-O8-C9 -179°; C15-C16-N17-C18 4° | 0.97
3: C4-C5-C6-O7 -149°; C5-C6-O8-C9 -177°; C15-C16-N17-C18 -1° | 1.59